Tautomeric equilibria (computed, gas phase, 298.15 K, machine-learned potential, ±0.019 eV):

tautomer A: tautomer B, ΔH (A to B) (eV), ΔG (A to B) (eV), B at equilibrium (%)
- CN(Cc1ccccc1)C(=O)CCl: CN(Cc1ccccc1)C(O)=CCl, 0.854, 0.888, <1
- CC(=O)OC1CCCCC1O: C=C(O)OC1CCCCC1O, 1.169, 1.215, <1
- C=CCC(=O)CSC: C=CC=C(O)CSC, 0.152, 0.182, <1
- C=CCC(=O)CSC: CC=CC(O)=CSC, 0.029, 0.043, 16
- C=CCC(=O)CSC: CC=CC(=O)CSC, -0.185, -0.189, >99
- C=CCC(=O)CSC: C=CCC(O)=CSC, 0.268, 0.277, <1
- N#CC1CCN(C=O)C(=O)C1: N#CC1C=C(O)N(C=O)CC1, 0.626, 0.656, <1
- CC(=NO)c1ccc(Cl)cc1: CC(N=O)c1ccc(Cl)cc1, 0.822, 0.819, <1